Distorted molecules: calculated forces (eV/Å, ±0.009) and positions (Å); atoms in the order of the SMILES, hydrogens last

## C=C[C@@H](C#CC)S/C=C\C1CCC1

Energy above the relaxed shape: 2.13 eV

C1: force (5.99, -3.56, -0.50); at (-3.47, -2.02, 1.08)
C2: force (-5.60, 4.52, -1.75); at (-2.19, -2.72, 0.88)
C3: force (0.63, 0.75, 4.09); at (-1.35, -2.46, -0.36)
C4: force (-3.45, 6.60, -6.62); at (-1.86, -1.55, -1.26)
C5: force (3.08, -6.64, 6.12); at (-2.28, -0.66, -2.11)
C6: force (-0.76, 3.34, -1.25); at (-2.81, 0.18, -3.08)
S7: force (0.14, -0.11, -0.17); at (0.30, -1.82, 0.31)
C8: force (0.90, -1.62, -0.89); at (-0.17, -0.25, 1.00)
C9: force (-1.47, 0.76, -0.29); at (0.68, 0.77, 1.07)
C10: force (1.33, -0.35, 2.24); at (2.00, 0.90, 0.48)
C11: force (-0.35, 2.83, -2.19); at (2.48, 2.18, -0.09)
C12: force (-0.93, -2.22, 0.32); at (3.88, 2.04, 0.50)
C13: force (2.60, -3.56, -5.28); at (3.18, 1.07, 1.57)
H14: force (-0.90, -0.25, 1.34); at (-4.03, -2.28, 1.91)
H15: force (-0.50, 1.12, -1.21); at (-3.79, -1.29, 0.41)
H16: force (0.79, -1.60, 1.46); at (-1.87, -3.41, 1.57)
H17: force (0.87, -2.01, -1.11); at (-1.14, -3.38, -0.77)
H18: force (0.39, -0.55, 0.08); at (-2.32, 1.17, -3.14)
H19: force (0.17, -0.70, -0.57); at (-2.84, -0.17, -4.09)
H20: force (-0.63, -0.44, 0.31); at (-3.81, 0.53, -2.86)
H21: force (-1.05, 0.31, 0.59); at (-1.13, -0.27, 1.42)
H22: force (0.43, 0.13, 0.13); at (0.23, 1.64, 1.54)
H23: force (-0.06, -0.32, -0.20); at (2.27, 0.07, -0.17)
H24: force (0.34, -0.14, 1.34); at (2.34, 2.32, -1.22)
H25: force (-0.14, -0.83, -0.19); at (2.03, 3.10, 0.37)
H26: force (0.26, -0.03, -0.11); at (4.52, 1.46, -0.15)
H27: force (0.31, 0.93, 0.18); at (4.41, 2.87, 0.90)
H28: force (-0.97, 1.62, 0.25); at (3.76, 0.10, 1.77)
H29: force (-1.43, 2.03, 3.89); at (2.92, 1.63, 2.33)

## COC/C(O)=C/C(=O)CNC(C)=O

Energy above the relaxed shape: 4.77 eV

C1: force (4.26, 4.60, -3.54); at (-1.31, 2.86, 3.95)
O2: force (-1.46, -1.47, 1.32); at (-0.84, 2.11, 2.81)
C3: force (2.24, 2.51, 0.81); at (-0.57, 2.85, 1.72)
C4: force (-0.34, -6.76, 1.99); at (-0.21, 2.13, 0.52)
O5: force (0.48, -0.74, -1.98); at (0.16, 2.85, -0.47)
C6: force (3.23, 7.56, -8.54); at (-0.27, 0.63, 0.60)
C7: force (-1.38, 6.51, -1.96); at (0.20, -0.07, -0.62)
O8: force (-0.09, 0.94, 2.66); at (0.47, 0.48, -1.76)
C9: force (1.71, -7.83, 1.84); at (0.15, -1.41, -0.66)
N10: force (-1.78, -4.86, 5.34); at (0.64, -2.06, -1.91)
C11: force (2.76, 9.44, -5.44); at (0.59, -3.64, -2.02)
C12: force (-3.71, -4.78, 2.55); at (1.07, -3.88, -3.46)
O13: force (-1.08, -3.81, 4.36); at (0.55, -4.30, -1.10)
H14: force (-0.90, -0.71, 1.92); at (-1.34, 2.13, 4.67)
H15: force (0.27, -2.11, 0.60); at (-2.07, 3.69, 3.69)
H16: force (-2.44, -1.93, 0.63); at (-0.31, 3.64, 4.08)
H17: force (-0.60, -0.61, -0.26); at (0.28, 3.58, 1.94)
H18: force (-1.96, 1.51, -0.51); at (-1.36, 3.46, 1.46)
H19: force (-0.06, 0.55, 0.21); at (0.36, 2.16, -1.20)
H20: force (-1.65, -3.08, 5.63); at (-0.49, 0.11, 1.37)
H21: force (-0.94, 0.00, -1.85); at (0.83, -1.69, 0.28)
H22: force (0.53, 0.32, -0.77); at (-0.82, -1.82, -0.25)
H23: force (0.05, 2.00, -2.94); at (0.73, -1.48, -2.65)
H24: force (0.30, 0.16, -0.93); at (1.87, -4.59, -3.26)
H25: force (0.60, 1.79, -0.98); at (1.20, -3.08, -4.09)
H26: force (1.95, 0.81, -0.17); at (0.13, -4.50, -3.80)

## NC(=O)CNC(=O)[C@@H](N)O

Energy above the relaxed shape: 0.68 eV

N1: force (-0.02, -0.04, -0.03); at (1.75, -1.12, -1.52)
C2: force (-0.14, 0.11, 0.04); at (2.37, -0.74, -0.38)
O3: force (0.00, -0.01, 0.00); at (3.52, -0.34, -0.32)
C4: force (-0.32, 1.56, 0.54); at (1.50, -0.86, 0.87)
N5: force (-0.95, -11.12, -4.99); at (0.36, 0.14, 0.89)
C6: force (0.72, 1.62, 1.00); at (-0.78, -0.28, 0.21)
O7: force (0.69, 0.48, 0.59); at (-0.96, -1.31, -0.44)
C8: force (-0.15, -0.08, -0.10); at (-1.92, 0.73, 0.36)
N9: force (-0.05, -0.02, -0.02); at (-1.41, 2.07, 0.46)
O10: force (-0.07, -0.01, -0.05); at (-2.82, 0.55, -0.70)
H11: force (0.00, -0.01, 0.00); at (2.26, -1.04, -2.38)
H12: force (0.06, 0.02, -0.01); at (0.80, -1.44, -1.50)
H13: force (-0.35, 0.25, 0.02); at (1.13, -1.88, 0.97)
H14: force (0.14, -0.15, -0.04); at (2.12, -0.61, 1.73)
H15: force (0.48, 7.37, 3.04); at (0.41, 0.96, 1.23)
H16: force (-0.01, 0.00, 0.01); at (-2.42, 0.51, 1.31)
H17: force (0.01, 0.00, -0.01); at (-1.10, 2.37, -0.46)
H18: force (-0.02, 0.00, 0.00); at (-2.14, 2.70, 0.75)
H19: force (-0.04, 0.05, 0.00); at (-2.65, -0.34, -1.04)

## O=C(O)C(=O)CCC(=O)C(F)F

Energy above the relaxed shape: 0.79 eV

O1: force (-0.52, 3.51, -2.35); at (-0.47, -0.63, 3.56)
C2: force (2.02, -5.57, 1.30); at (-0.63, 0.44, 2.90)
O3: force (-1.26, -0.88, 3.83); at (-1.20, 1.49, 3.32)
C4: force (-0.03, -0.04, -2.09); at (-0.06, 0.60, 1.47)
O5: force (0.10, -1.69, 1.49); at (-0.16, 1.69, 0.89)
C6: force (1.96, 2.14, 2.18); at (0.57, -0.66, 0.79)
C7: force (-1.59, -1.22, -1.62); at (0.93, -0.40, -0.62)
C8: force (0.69, 1.30, 1.15); at (-0.38, -0.41, -1.44)
O9: force (0.19, -0.29, -0.31); at (-1.47, -0.48, -0.92)
C10: force (-1.82, -0.04, -2.10); at (-0.24, -0.19, -2.91)
F11: force (0.41, -0.27, -0.10); at (0.42, -1.26, -3.42)
F12: force (0.20, -0.06, 0.50); at (0.47, 0.92, -3.23)
H13: force (-0.04, 3.43, -3.18); at (-1.16, 2.06, 2.63)
H14: force (-0.85, -0.26, 0.04); at (1.56, -0.73, 1.32)
H15: force (-0.40, -0.47, -0.10); at (0.01, -1.54, 1.03)
H16: force (-0.03, 0.23, 0.14); at (1.47, 0.52, -0.82)
H17: force (0.03, 0.25, 0.39); at (1.52, -1.23, -1.07)
H18: force (0.95, -0.07, 0.85); at (-1.23, -0.12, -3.45)